Bond dissociation enthalpies (computed, isolated molecules, 298.15 K, ±1.9 kJ/mol)

FC=C=CS:

| bond | radicals formed | bond dissociation enthalpy (kJ/mol) |
| --- | --- | --- |
| C-H | F[C]=C=CS + hydrogen atom ([H]) | 417.4 |
| C-F | fluorine atom ([F]) + [CH]=C=CS | 392.5 |
| C-H | FC=C=[C]S + hydrogen atom ([H]) | 364.8 |
| S-H | FC=C=C[S] + hydrogen atom ([H]) | 347.1 |
| C-S | [CH]=C=CF + sulfanyl radical ([SH]) | 265.3 |

N#CC=C=CC(F)F:

| bond | radicals formed | bond dissociation enthalpy (kJ/mol) |
| --- | --- | --- |
| C-C | [C]#N + [CH]=C=CC(F)F | 451.1 |
| C-F | N#CC=C=C[CH]F + fluorine atom ([F]) | 446.8 |
| C-H | N#CC=C=C[C](F)F + hydrogen atom ([H]) | 391.7 |
| C-H | N#CC=C=[C]C(F)F + hydrogen atom ([H]) | 380.9 |
| C-H | N#C[C]=C=CC(F)F + hydrogen atom ([H]) | 369.2 |
| C-C | [CH]=C=CC#N + F[CH]F | 330.6 |

N#CC=C=CC1CCC1:

| bond | radicals formed | bond dissociation enthalpy (kJ/mol) |
| --- | --- | --- |
| C-C | [C]#N + [CH]=C=CC1CCC1 | 455.3 |
| C-H | N#CC=C=CC1[CH]CC1 + hydrogen atom ([H]) | 421.6 |
| C-H | N#CC=C=CC1C[CH]C1 + hydrogen atom ([H]) | 420.6 |
| C-H | N#CC=C=C[C]1CCC1 + hydrogen atom ([H]) | 362.7 |
| C-H | N#C[C]=C=CC1CCC1 + hydrogen atom ([H]) | 361.7 |
| C-H | N#CC=C=[C]C1CCC1 + hydrogen atom ([H]) | 353.3 |
| C-C | [CH]=C=CC#N + [CH]1CCC1 | 331.9 |

NCC=C=CC(F)(F)F:

| bond | radicals formed | bond dissociation enthalpy (kJ/mol) |
| --- | --- | --- |
| C-F | NCC=C=C[C](F)F + fluorine atom ([F]) | 497.6 |
| N-H | [NH]CC=C=CC(F)(F)F + hydrogen atom ([H]) | 421.5 |
| C-H | NCC=C=[C]C(F)(F)F + hydrogen atom ([H]) | 398.4 |
| C-H | NC[C]=C=CC(F)(F)F + hydrogen atom ([H]) | 374.2 |
| C-C | [CH]=C=CCN + F[C](F)F | 363.3 |
| C-H | N[CH]C=C=CC(F)(F)F + hydrogen atom ([H]) | 325.2 |
| C-C | [CH2]N + [CH]=C=CC(F)(F)F | 310.2 |
| C-N | amino radical ([NH2]) + [CH2]C=C=CC(F)(F)F | 306.6 |

NCC=C=CC=O:

| bond | radicals formed | bond dissociation enthalpy (kJ/mol) |
| --- | --- | --- |
| N-H | [NH]CC=C=CC=O + hydrogen atom ([H]) | 423.6 |
| C-H | NCC=C=[C]C=O + hydrogen atom ([H]) | 384.9 |
| C-H | NCC=C=C[C]=O + hydrogen atom ([H]) | 381.8 |
| C-H | NC[C]=C=CC=O + hydrogen atom ([H]) | 362.5 |
| C-H | N[CH]C=C=CC=O + hydrogen atom ([H]) | 329.3 |
| C-C | [CH]=C=CCN + formyl radical ([CH]=O) | 319.6 |
| C-N | amino radical ([NH2]) + [CH2]C=C=CC=O | 308.9 |
| C-C | [CH2]N + [CH]=C=CC=O | 297.7 |

NCC=C=CCCl:

| bond | radicals formed | bond dissociation enthalpy (kJ/mol) |
| --- | --- | --- |
| N-H | [NH]CC=C=CCCl + hydrogen atom ([H]) | 423.8 |
| C-H | NCC=C=[C]CCl + hydrogen atom ([H]) | 378.8 |
| C-H | NC[C]=C=CCCl + hydrogen atom ([H]) | 371.8 |
| C-H | NCC=C=C[CH]Cl + hydrogen atom ([H]) | 363.3 |
| C-H | N[CH]C=C=CCCl + hydrogen atom ([H]) | 328.8 |
| C-C | [CH]=C=CCN + [CH2]Cl | 325.6 |
| C-N | amino radical ([NH2]) + [CH2]C=C=CCCl | 308.8 |
| C-C | [CH2]N + [CH]=C=CCCl | 305.1 |
| C-Cl | [CH2]C=C=CCN + chlorine atom ([Cl]) | 298.7 |